# Bond strengths (calculated, isolated molecules, 298.15 K, some bonds left out, ±2 kJ/mol)

## O=C(O)C1CCCC(C2CC2)O1

| bond | radicals formed | bond dissociation enthalpy (kJ/mol) |
| --- | --- | --- |
| C-O | O=[C]C1CCCC(C2CC2)O1 + hydroxyl radical ([OH]) | 459.2 |
| C-C | O=[C]O + [CH]1CCCC(C2CC2)O1 | 373.0 |
| C-C | O=C(O)C1CCC[CH]O1 + [CH]1CC1 | 413.2 |
| O-H | [O]C(=O)C1CCCC(C2CC2)O1 + hydrogen atom ([H]) | 464.8 |
| C-H | O=C(O)C1[CH]CCC(C2CC2)O1 + hydrogen atom ([H]) | 421.6 |
| C-H | O=C(O)C1C[CH]CC(C2CC2)O1 + hydrogen atom ([H]) | 415.6 |
| C-H | O=C(O)C1CC[CH]C(C2CC2)O1 + hydrogen atom ([H]) | 421.4 |
| C-H | O=C(O)C1CCC[C](C2CC2)O1 + hydrogen atom ([H]) | 398.0 |
| C-H | O=C(O)C1CCCC([C]2CC2)O1 + hydrogen atom ([H]) | 451.4 |
| C-H | O=C(O)C1CCCC(C2[CH]C2)O1 + hydrogen atom ([H]) | 455.9 |

## N#CON=Cc1cnnc(F)c1

| bond | radicals formed | bond dissociation enthalpy (kJ/mol) |
| --- | --- | --- |
| C-O | [C]#N + [O]N=Cc1cnnc(F)c1 | 328.3 |
| N-O | N#C[O] + [N]=Cc1cnnc(F)c1 | 117.7 |
| C-F | N#CON=Cc1c[c]nnc1 + fluorine atom ([F]) | 524.3 |
| C-H | N#CON=Cc1[c]nnc(F)c1 + hydrogen atom ([H]) | 461.0 |
| C-H | N#CON=Cc1[c]c(F)nnc1 + hydrogen atom ([H]) | 477.0 |

## CS(=O)(=O)c1cccc(NC(=O)CF)c1

| bond | radicals formed | bond dissociation enthalpy (kJ/mol) |
| --- | --- | --- |
| C-S | methyl radical ([CH3]) + O=C(CF)Nc1cccc([S](=O)=O)c1 | 301.0 |
| C-S | C[S](=O)=O + O=C(CF)Nc1c[c]ccc1 | 346.5 |
| C-N | CS(=O)(=O)c1c[c]ccc1 + [NH]C(=O)CF | 480.0 |
| C-N | CS(=O)(=O)c1cccc([NH])c1 + O=[C]CF | 368.5 |
| C-C | CS(=O)(=O)c1cccc(N[C]=O)c1 + [CH2]F | 373.4 |
| C-F | [CH2]C(=O)Nc1cccc(S(C)(=O)=O)c1 + fluorine atom ([F]) | 454.0 |
| C-H | [CH2]S(=O)(=O)c1cccc(NC(=O)CF)c1 + hydrogen atom ([H]) | 436.5 |
| C-H | CS(=O)(=O)c1[c]ccc(NC(=O)CF)c1 + hydrogen atom ([H]) | 481.5 |
| C-H | CS(=O)(=O)c1c[c]cc(NC(=O)CF)c1 + hydrogen atom ([H]) | 473.6 |
| C-H | CS(=O)(=O)c1cc[c]c(NC(=O)CF)c1 + hydrogen atom ([H]) | 475.9 |
| N-H | CS(=O)(=O)c1cccc([N]C(=O)CF)c1 + hydrogen atom ([H]) | 425.7 |
| C-H | CS(=O)(=O)c1cccc(NC(=O)[CH]F)c1 + hydrogen atom ([H]) | 398.1 |
| C-H | CS(=O)(=O)c1[c]c(NC(=O)CF)ccc1 + hydrogen atom ([H]) | 482.1 |

## COC(=O)C(C)CC1CC1

| bond | radicals formed | bond dissociation enthalpy (kJ/mol) |
| --- | --- | --- |
| C-O | methyl radical ([CH3]) + CC(CC1CC1)C([O])=O | 366.4 |
| C-O | methoxy radical (C[O]) + CC([C]=O)CC1CC1 | 420.5 |
| C-C | CO[C]=O + C[CH]CC1CC1 | 389.1 |
| C-C | COC(=O)[CH]CC1CC1 + methyl radical ([CH3]) | 351.1 |
| C-C | C[CH]C(=O)OC + [CH2]C1CC1 | 334.9 |
| C-C | [CH2]C(C)C(=O)OC + [CH]1CC1 | 417.4 |
| C-H | [CH2]OC(=O)C(C)CC1CC1 + hydrogen atom ([H]) | 415.7 |
| C-H | COC(=O)[C](C)CC1CC1 + hydrogen atom ([H]) | 383.0 |
| C-H | [CH2]C(CC1CC1)C(=O)OC + hydrogen atom ([H]) | 427.8 |
| C-H | COC(=O)C(C)[CH]C1CC1 + hydrogen atom ([H]) | 411.6 |
| C-H | COC(=O)C(C)C[C]1CC1 + hydrogen atom ([H]) | 444.8 |
| C-H | COC(=O)C(C)CC1[CH]C1 + hydrogen atom ([H]) | 455.1 |